Isomers, calculated (isolated molecules, 298.15 K, ±0.9 kJ/mol)

**C4H8O3S**

isomer: enthalpy above the lowest of these (kJ/mol)
O=CC[C@@H](O)[C@@H](O)S: 0
O=CC[C@@H](O)[C@H](O)S: 0

**C10H14O2**

C=C(CO/C=C/C(C)=O)C1CC1: 0
C=C(CO/C=C\C(C)=O)C1CC1: 7

**C10H9F3O**

FC(F)(F)C/C=C\Oc1ccccc1: 0
FC(F)(F)C/C=C/Oc1ccccc1: 3